Calculated electron affinities of radicals (gas phase, 298.15 K, ±0.02 eV):

| radical | anion | electron affinity (eV) |
| --- | --- | --- |
| CSC1[N]C1[N+](=O)[O-] | CSC1[N-]C1[N+](=O)[O-] | 2.778 |
| [CH2]C(=O)c1cccc(CO)c1C(N)=O | [CH2-]C(=O)c1cccc(CO)c1C(N)=O | 2.907 |
| CC(=O)c1cccc(CO)c1C([NH])=O | CC(=O)c1cccc(CO)c1C([NH-])=O | 3.731 |
| [NH]C(=O)CCCCCC(N)=O | [NH-]C(=O)CCCCCC(N)=O | 3.408 |
| NC(=O)[CH]CCCCC(N)=O | NC(=O)[CH-]CCCCC(N)=O | 2.326 |
| CCC[N]S(=O)(=O)CNC(C)=O | CCC[N-]S(=O)(=O)CNC(C)=O | 3.309 |
| CCCNS(=O)(=O)[CH]NC(C)=O | CCCNS(=O)(=O)[CH-]NC(C)=O | 2.171 |
| CCCNS(=O)(=O)C[N]C(C)=O | CCCNS(=O)(=O)C[N-]C(C)=O | 3.606 |
| [CH2]C(=O)NCS(=O)(=O)NCCC | [CH2-]C(=O)NCS(=O)(=O)NCCC | 2.467 |
| O=C([CH]Br)c1ccccc1 | O=C([CH-]Br)c1ccccc1 | 2.370 |
| CC(C)C(C)([NH])O | CC(C)C(C)([NH-])O | 1.498 |
| CC(C)C(C)(N)[O] | CC(C)C(C)(N)[O-] | 2.129 |
| [C]#CCC(N)O | [C-]#CCC(N)O | 3.359 |
| C#CCC([NH])O | C#CCC([NH-])O | 1.575 |
| C#CCC(N)[O] | C#CCC(N)[O-] | 2.345 |
| [CH2]C(=O)OCOc1cccc(C=O)c1 | [CH2-]C(=O)OCOc1cccc(C=O)c1 | 2.456 |